Vibrations, computed (gas phase, harmonic)

CN(C)c1coc(CO)n1, C6H10N2O2

Harmonic vibrations (cm^-1): 51, 81, 138, 142, 207, 229, 242, 267, 303, 366, 398, 465, 512, 612, 638, 668, 730, 761, 943, 1004, 1035, 1046, 1083, 1100, 1125, 1130, 1182, 1208, 1242, 1258, 1284, 1322, 1376, 1397, 1445, 1471, 1488, 1496, 1505, 1510, 1522, 1523, 1633, 1660, 2970, 2983, 3030, 3063, 3085, 3101, 3135, 3165, 3318, 3768
Zero-point energy: 433 kJ/mol
Entropy at 298.15 K (vibrations below 60 cm^-1 counted as 60): 415.4 J/(mol K)
Rotational constants (GHz): 2.871, 0.833, 0.661

CN(C)c1coc(S)n1, C5H8N2OS

Harmonic vibrations (cm^-1): 74, 130, 163, 207, 217, 239, 258, 304, 352, 394, 463, 554, 630, 645, 678, 732, 911, 942, 984, 1027, 1083, 1109, 1129, 1180, 1195, 1238, 1274, 1344, 1392, 1445, 1470, 1495, 1505, 1509, 1523, 1562, 1656, 2728, 2970, 2981, 3084, 3100, 3134, 3165, 3320
Zero-point energy: 344 kJ/mol
Entropy at 298.15 K (vibrations below 60 cm^-1 counted as 60): 395.3 J/(mol K)
Rotational constants (GHz): 3.780, 0.778, 0.657

CN(C)c1nc(Br)co1, C5H7BrN2O

Harmonic vibrations (cm^-1): 66, 118, 139, 176, 179, 224, 288, 326, 352, 409, 540, 618, 648, 699, 756, 930, 962, 1018, 1091, 1108, 1134, 1173, 1182, 1229, 1274, 1312, 1431, 1452, 1473, 1496, 1506, 1511, 1524, 1591, 1669, 3007, 3014, 3109, 3111, 3165, 3167, 3320
Zero-point energy: 320 kJ/mol
Entropy at 298.15 K (vibrations below 60 cm^-1 counted as 60): 403.4 J/(mol K)
Rotational constants (GHz): 3.573, 0.513, 0.452

CN(C)c1nc(CO)co1, C6H10N2O2

Harmonic vibrations (cm^-1): 56, 75, 119, 153, 166, 189, 215, 285, 347, 368, 383, 453, 532, 594, 648, 710, 755, 782, 933, 980, 1016, 1030, 1070, 1091, 1110, 1134, 1181, 1200, 1227, 1268, 1294, 1345, 1362, 1435, 1441, 1452, 1475, 1496, 1506, 1512, 1512, 1526, 1652, 1682, 3006, 3011, 3018, 3108, 3109, 3114, 3165, 3166, 3307, 3810
Zero-point energy: 434 kJ/mol
Entropy at 298.15 K (vibrations below 60 cm^-1 counted as 60): 419.1 J/(mol K)
Rotational constants (GHz): 2.877, 0.826, 0.673

CN(C)c1nc(Cc2ccccc2)co1, C12H14N2O

Harmonic vibrations (cm^-1): 21, 28, 54, 68, 126, 150, 184, 185, 229, 236, 306, 336, 356, 382, 410, 482, 529, 583, 620, 630, 647, 709, 714, 716, 759, 788, 838, 859, 931, 936, 947, 987, 1004, 1007, 1019, 1028, 1050, 1090, 1100, 1112, 1134, 1172, 1181, 1197, 1198, 1212, 1225, 1250, 1272, 1306, 1333, 1361, 1383, 1440, 1451, 1474, 1488, 1488, 1496, 1506, 1511, 1525, 1535, 1633, 1643, 1656, 1674, 3000, 3006, 3043, 3082, 3102, 3105, 3165, 3166, 3172, 3173, 3186, 3195, 3207, 3306
Zero-point energy: 633 kJ/mol
Entropy at 298.15 K (vibrations below 60 cm^-1 counted as 60): 492.2 J/(mol K)
Rotational constants (GHz): 1.983, 0.254, 0.246

CN(C)c1nc(F)co1, C5H7FN2O

Harmonic vibrations (cm^-1): 74, 126, 161, 184, 215, 267, 359, 383, 418, 567, 590, 624, 680, 724, 760, 931, 1014, 1042, 1092, 1112, 1134, 1181, 1215, 1274, 1301, 1379, 1442, 1454, 1476, 1497, 1507, 1512, 1525, 1660, 1699, 3009, 3014, 3109, 3110, 3165, 3168, 3330
Zero-point energy: 326 kJ/mol
Entropy at 298.15 K (vibrations below 60 cm^-1 counted as 60): 380.1 J/(mol K)
Rotational constants (GHz): 3.958, 1.114, 0.883